**Calculated bond dissociation enthalpies of Sc1cccc(-c2ccccc2)n1 (gas phase, 298.15 K, machine-learned potential, ±2 kJ/mol)**

{"bond": "C-S", "radicals_formed": "[SH] + [c]1cccc(-c2ccccc2)n1", "bond_dissociation_enthalpy_kj_per_mol": 354.3}
{"bond": "S-H", "radicals_formed": "[S]c1cccc(-c2ccccc2)n1 + [H]", "bond_dissociation_enthalpy_kj_per_mol": 359.6}
{"bond": "C-H", "radicals_formed": "Sc1cccc(-c2[c]cccc2)n1 + [H]", "bond_dissociation_enthalpy_kj_per_mol": 466.5}
{"bond": "C-H", "radicals_formed": "Sc1c[c]cc(-c2ccccc2)n1 + [H]", "bond_dissociation_enthalpy_kj_per_mol": 469.4}
{"bond": "C-H", "radicals_formed": "Sc1cccc(-c2c[c]ccc2)n1 + [H]", "bond_dissociation_enthalpy_kj_per_mol": 471.1}
{"bond": "C-H", "radicals_formed": "Sc1cc[c]c(-c2ccccc2)n1 + [H]", "bond_dissociation_enthalpy_kj_per_mol": 471.4}
{"bond": "C-H", "radicals_formed": "Sc1cccc(-c2cc[c]cc2)n1 + [H]", "bond_dissociation_enthalpy_kj_per_mol": 472.4}
{"bond": "C-H", "radicals_formed": "Sc1[c]ccc(-c2ccccc2)n1 + [H]", "bond_dissociation_enthalpy_kj_per_mol": 477.0}
{"bond": "C-C", "radicals_formed": "Sc1ccc[c]n1 + [c]1ccccc1", "bond_dissociation_enthalpy_kj_per_mol": 480.2}